Conformers (computed, isolated molecules, atoms numbered as in the SMILES, hydrogens last, ±0.1 kcal/mol):

C[C@@H]1OCC[C@@]2(C(=O)N[C@H]3CCNCSCC3)CCC[C@H]12:

conformer: shape | energy above the lowest (kcal/mol)
- 1: C5-C6-C7-O8 133°; C6-C7-N9-C10 178°; C7-N9-C10-C11 76°; hydrogen bond N9-H···O3 1.93 Å | 0.00
- 2: C5-C6-C7-O8 138°; C6-C7-N9-C10 180°; C7-N9-C10-C11 141°; hydrogen bond N9-H···O3 1.95 Å | 1.67
- 3: C5-C6-C7-O8 146°; C6-C7-N9-C10 -173°; C7-N9-C10-C11 157°; hydrogen bond N9-H···O3 1.98 Å | 2.07
- 4: C5-C6-C7-O8 139°; C6-C7-N9-C10 175°; C7-N9-C10-C11 139°; hydrogen bond N9-H···O3 2.01 Å | 2.18
- 5: C5-C6-C7-O8 143°; C6-C7-N9-C10 177°; C7-N9-C10-C11 86°; hydrogen bond N9-H···O3 1.99 Å | 3.40

C[C@@H]1OCC[C@]2(C(=O)N[C@@H]3CCNCSCC3)CCC[C@@H]12:

- 1: C5-C6-C7-O8 123°; C6-C7-N9-C10 171°; C7-N9-C10-C11 -83°; C1 on C2 equatorial; C7 on C6 axial; C18 on C6 equatorial; C20 on C21 equatorial | 0.00
- 2: C5-C6-C7-O8 -138°; C6-C7-N9-C10 176°; C7-N9-C10-C11 -79°; hydrogen bond N9-H···O3 1.93 Å | 1.01
- 3: C5-C6-C7-O8 128°; C6-C7-N9-C10 -172°; C7-N9-C10-C11 -157°; C1 on C2 equatorial; C7 on C6 axial; C18 on C6 equatorial; C20 on C21 equatorial | 1.05
- 4: C5-C6-C7-O8 128°; C6-C7-N9-C10 -173°; C7-N9-C10-C11 -152°; C1 on C2 equatorial; C7 on C6 axial; C18 on C6 equatorial; C20 on C21 equatorial | 2.08
- 5: C5-C6-C7-O8 -136°; C6-C7-N9-C10 176°; C7-N9-C10-C11 -153°; hydrogen bond N9-H···O3 1.93 Å | 2.91